# Calculated electron affinities of radicals (isolated molecules, 298.15 K, ±0.5 kcal/mol)

{"radical": "[NH]CN=CCBr", "anion": "[NH-]CN=CCBr", "electron_affinity_kcal_per_mol": 29.2}
{"radical": "O=CC1CCC(Cl)C[N]1", "anion": "O=CC1CCC(Cl)C[N-]1", "electron_affinity_kcal_per_mol": 42.1}
{"radical": "[CH2]S(=O)c1ccc(N)o1", "anion": "[CH2-]S(=O)c1ccc(N)o1", "electron_affinity_kcal_per_mol": 43.7}
{"radical": "CC(C)(C)COC(=O)c1cccc([NH])c1", "anion": "CC(C)(C)COC(=O)c1cccc([NH-])c1", "electron_affinity_kcal_per_mol": 44.5}
{"radical": "[CH2]C(=O)NC1CC(=O)NC1=O", "anion": "[CH2-]C(=O)NC1CC(=O)NC1=O", "electron_affinity_kcal_per_mol": 46.9}
{"radical": "CS(=O)c1ccc([NH])o1", "anion": "CS(=O)c1ccc([NH-])o1", "electron_affinity_kcal_per_mol": 47.2}
{"radical": "CC(=O)N[C]1CC(=O)NC1=O", "anion": "CC(=O)N[C-]1CC(=O)NC1=O", "electron_affinity_kcal_per_mol": 48.7}
{"radical": "[CH2]C(=O)ON1CCOC(C(=O)O)C1", "anion": "[CH2-]C(=O)ON1CCOC(C(=O)O)C1", "electron_affinity_kcal_per_mol": 49.8}
{"radical": "CS[C](CCN)C(=O)NCCl", "anion": "CS[C-](CCN)C(=O)NCCl", "electron_affinity_kcal_per_mol": 51.3}
{"radical": "CC(=O)NC1[CH]C(=O)NC1=O", "anion": "CC(=O)NC1[CH-]C(=O)NC1=O", "electron_affinity_kcal_per_mol": 60.4}
{"radical": "O=C([N]Cc1ccccc1)c1cccc(Cl)c1", "anion": "O=C([N-]Cc1ccccc1)c1cccc(Cl)c1", "electron_affinity_kcal_per_mol": 75.5}
{"radical": "CC(=O)[N]C1CC(=O)NC1=O", "anion": "CC(=O)[N-]C1CC(=O)NC1=O", "electron_affinity_kcal_per_mol": 76.0}
{"radical": "CSC(CCN)C(=O)[N]CCl", "anion": "CSC(CCN)C(=O)[N-]CCl", "electron_affinity_kcal_per_mol": 77.9}
{"radical": "CC(=O)ON1CCOC(C([O])=O)C1", "anion": "CC(=O)ON1CCOC(C(=O)[O-])C1", "electron_affinity_kcal_per_mol": 93.3}